# Computed enthalpies of homolysis (gas phase, 298.15 K, machine-learned potential, ±0.02 eV)

## N#CCOC(=O)c1cccc(C(N)=O)c1

bond: radicals formed | enthalpy of homolysis (eV)
C-O: [CH2]C#N + NC(=O)c1cccc(C([O])=O)c1 | 3.335
C-H: N#C[CH]OC(=O)c1cccc(C(N)=O)c1 + [H] (hydrogen atom) | 3.920
C-N: N#CCOC(=O)c1cccc([C]=O)c1 + [NH2] (amino radical) | 4.298
C-C: N#CCOC(=O)c1c[c]ccc1 + N[C]=O | 4.369
C-O: N#CC[O] + NC(=O)c1cccc([C]=O)c1 | 4.372
C-C: N#CCO[C]=O + NC(=O)c1c[c]ccc1 | 4.766
N-H: N#CCOC(=O)c1cccc(C([NH])=O)c1 + [H] (hydrogen atom) | 4.821
C-H: N#CCOC(=O)c1cc[c]c(C(N)=O)c1 + [H] (hydrogen atom) | 4.846
C-H: N#CCOC(=O)c1[c]c(C(N)=O)ccc1 + [H] (hydrogen atom) | 4.853
C-H: N#CCOC(=O)c1c[c]cc(C(N)=O)c1 + [H] (hydrogen atom) | 4.920
C-H: N#CCOC(=O)c1[c]ccc(C(N)=O)c1 + [H] (hydrogen atom) | 4.948
C-C: [C]#N + [CH2]OC(=O)c1cccc(C(N)=O)c1 | 4.952

## C=C(C=CC#N)c1ccco1

C-H: C=C([C]=CC#N)c1ccco1 + [H] (hydrogen atom) | 4.553
C-H: C=C(C=[C]C#N)c1ccco1 + [H] (hydrogen atom) | 4.581
C-C: C=[C]c1ccco1 + [CH]=CC#N | 4.793
C-C: C=[C]C=CC#N + [c]1ccco1 | 4.829
C-H: [CH]=C(C=CC#N)c1ccco1 + [H] (hydrogen atom) | 4.935
C-H: C=C(C=CC#N)c1[c]cco1 + [H] (hydrogen atom) | 5.136
C-H: C=C(C=CC#N)c1cc[c]o1 + [H] (hydrogen atom) | 5.209
C-H: C=C(C=CC#N)c1c[c]co1 + [H] (hydrogen atom) | 5.215
C-C: [CH]=CC(=C)c1ccco1 + [C]#N | 5.714